**Proton affinities (computed, gas phase, 298.15 K, from a machine-learned potential, ±0.5 kcal/mol)**

C#CC(O)=CC(=O)CS(C)(=O)=O:

{"ion_formed": "C#CC(O)=CC(=[OH+])CS(C)(=O)=O", "atom": "O", "proton_affinity_kcal_per_mol": 203.7}

C#CC(O)=CC(=O)Cc1ccncc1:

{"ion_formed": "C#CC(O)=CC(=O)Cc1cc[nH+]cc1", "atom": "N", "proton_affinity_kcal_per_mol": 227.2}
{"ion_formed": "C#CC(O)=CC(=[OH+])Cc1ccncc1", "atom": "O", "proton_affinity_kcal_per_mol": 204.3}

C#CCC(=O)C=C(O)C=C:

{"ion_formed": "C#CCC(=[OH+])C=C(O)C=C", "atom": "O", "proton_affinity_kcal_per_mol": 206.5}

C#CCC(=O)C=CO:

{"ion_formed": "C#CCC(=[OH+])C=CO", "atom": "O", "proton_affinity_kcal_per_mol": 203.4}

C#CCC(O)=CC(=O)CC(=O)OC:

{"ion_formed": "C#CCC(O)=CC(=[OH+])CC(=O)OC", "atom": "O", "proton_affinity_kcal_per_mol": 215.5}

C#CCC(O)=CC(=O)CC1CC1:

{"ion_formed": "C#CCC(O)=CC(=[OH+])CC1CC1", "atom": "O", "proton_affinity_kcal_per_mol": 210.9}